Distorted molecules, computed positions (Å) and forces (eV/Å, ±0.009). Atoms in the order of the SMILES, hydrogens last

# CS/C=C\C=C/C1CCC1

Energy above the relaxed shape: 1.427 eV

24
positions, forces
C -1.471 4.425 -2.428 0.013 1.871 2.780
S -1.045 2.721 -2.489 0.405 -1.052 -0.207
C -1.157 2.239 -0.808 0.511 -0.408 -0.832
C -0.624 1.134 -0.244 -0.743 1.285 -0.233
C 0.257 0.285 -0.972 0.514 -1.275 0.320
C 0.733 -0.881 -0.501 0.068 -0.964 0.133
C 0.443 -1.526 0.812 -0.849 1.794 1.525
C 1.600 -1.842 1.795 2.087 1.447 1.085
C 0.863 -3.071 2.329 5.641 -3.703 -9.180
C 0.031 -2.994 0.894 0.889 -0.891 0.567
H -2.479 4.634 -1.948 1.029 -0.403 -0.850
H -0.721 5.023 -1.798 -0.907 -0.913 -0.825
H -1.401 4.838 -3.408 -0.242 0.093 -0.775
H -1.782 2.871 -0.264 -0.984 0.863 0.983
H -0.965 0.952 0.774 0.464 -0.223 -0.224
H 0.562 0.561 -1.969 -0.097 0.294 -0.125
H 1.347 -1.529 -1.126 0.089 0.404 -0.154
H -0.298 -0.899 1.409 0.697 -0.782 -0.779
H 2.546 -2.068 1.246 -0.833 -0.308 0.195
H 1.993 -1.078 2.589 -1.171 -0.953 -1.397
H 1.503 -4.066 2.353 -1.438 2.107 0.585
H 0.272 -2.914 3.030 -4.976 1.213 6.562
H -1.038 -3.251 0.901 0.391 0.138 -0.066
H 0.569 -3.570 0.088 -0.553 0.365 0.913

# CN(C)[C@H]1C=CCC[C@@H]1CC(=O)O

Energy above the relaxed shape: 2.535 eV

30
positions, forces
C 0.249 2.149 0.702 -3.730 1.976 -0.140
N -0.812 1.105 0.697 0.809 -0.759 -0.942
C -2.150 1.636 0.545 2.286 3.031 4.456
C -0.568 0.066 -0.293 0.669 0.457 -2.418
C -0.310 0.635 -1.746 0.919 0.584 1.212
C 0.698 0.164 -2.524 -4.150 5.525 -1.905
C 1.502 -0.927 -2.361 0.670 -4.918 3.397
C 0.823 -1.756 -1.167 4.019 -1.577 1.772
C 0.545 -0.915 0.104 -4.503 -1.436 -1.708
C 0.087 -1.787 1.288 -1.216 0.971 -0.511
C 0.432 -1.391 2.707 -3.361 5.873 -4.321
O 1.046 -2.017 3.427 2.840 -3.050 4.172
O -0.035 -0.050 2.974 0.718 -2.209 -0.772
H 1.210 1.726 0.645 1.089 -0.324 0.189
H 0.007 2.764 1.628 0.981 -0.778 -0.987
H 0.022 2.838 -0.178 0.806 -0.686 0.900
H -2.169 2.361 1.496 -0.776 -1.335 -1.922
H -2.827 0.877 0.672 -1.734 -1.670 0.234
H -2.353 2.249 -0.277 -0.058 0.740 -1.672
H -1.473 -0.499 -0.480 -0.431 -0.287 0.734
H -0.844 1.601 -2.009 0.624 -1.484 0.110
H 0.776 0.706 -3.473 0.196 -0.014 0.151
H 1.454 -1.601 -3.221 0.792 0.302 -0.002
H 2.490 -0.640 -1.974 0.113 -0.391 -0.768
H -0.020 -2.332 -1.441 -1.152 -0.214 -0.660
H 1.588 -2.606 -0.779 -1.412 1.762 -1.072
H 1.363 -0.410 0.332 3.843 2.287 1.073
H 0.491 -2.704 1.062 0.998 -2.400 0.157
H -1.002 -1.925 1.218 0.160 0.151 0.103
H -0.383 0.311 2.081 -0.011 -0.128 1.143